A distorted molecule, calculated positions (Å) and forces (eV/Å, ±0.009). Atoms in the order of the SMILES, hydrogens last

O=C(CO)Cc1ccc([N+](=O)[O-])cc1

Energy above the relaxed shape: 9.792 eV

| atom | x (Å) | y (Å) | z (Å) | Fx (eV/Å) | Fy (eV/Å) | Fz (eV/Å) |
| --- | --- | --- | --- | --- | --- | --- |
| O1 | 0.772 | 0.852 | 3.090 | 3.185 | 0.195 | -6.069 |
| C2 | 1.247 | 1.070 | 1.863 | -5.656 | 3.400 | 2.963 |
| C3 | 2.628 | 0.920 | 1.377 | -6.280 | -11.618 | 0.494 |
| O4 | 3.330 | 0.332 | 2.357 | -1.255 | -3.045 | 5.671 |
| C5 | 0.196 | 1.833 | 0.774 | 6.858 | -6.066 | -3.187 |
| C6 | -0.331 | 0.641 | -0.095 | 0.946 | 3.809 | 0.986 |
| C7 | -1.195 | -0.052 | 0.588 | -4.798 | -6.021 | -3.356 |
| C8 | -2.024 | -1.196 | -0.278 | -0.514 | 0.701 | 12.481 |
| C9 | -1.614 | -1.458 | -1.430 | 1.795 | 0.042 | -7.031 |
| N10 | -2.346 | -2.540 | -2.298 | -2.555 | 0.750 | 16.475 |
| O11 | -2.103 | -2.520 | -3.359 | 0.959 | -1.753 | -11.536 |
| O12 | -3.144 | -3.244 | -1.412 | 2.120 | 1.171 | -4.883 |
| C13 | -0.690 | -0.539 | -2.156 | 0.225 | -1.598 | -0.434 |
| C14 | 0.025 | 0.462 | -1.482 | -5.193 | -5.194 | 2.523 |
| H15 | 3.110 | 1.678 | 1.246 | 4.476 | 9.122 | -3.224 |
| H16 | 2.454 | 0.054 | 0.435 | 0.636 | 2.779 | 1.737 |
| H17 | 2.546 | 0.045 | 3.186 | 3.197 | 1.268 | -3.385 |
| H18 | -0.220 | 2.628 | 1.142 | -3.898 | 3.442 | 2.630 |
| H19 | 0.785 | 2.306 | -0.035 | 0.887 | 0.102 | 0.699 |
| H20 | -1.539 | -0.066 | 1.584 | 0.208 | 0.760 | 0.986 |
| H21 | -2.667 | -2.087 | 0.703 | 1.630 | 2.905 | -3.736 |
| H22 | -0.547 | -0.822 | -3.266 | -0.099 | 0.941 | 1.920 |
| H23 | 0.438 | 1.120 | -2.057 | 3.128 | 3.907 | -2.723 |